## Computed electron affinities of radicals (isolated molecules, 298.15 K, ±1.8 kJ/mol)

{"radical": "[O]B(O)CN=C=S", "anion": "[O-]B(O)CN=C=S", "electron_affinity_kj_per_mol": 367.0}